# Tautomers, calculated (isolated molecules, 298.15 K, ±1.7 kJ/mol)

{"tautomer_a": "O=Cc1cccnc1Cc1ccccc1", "tautomer_b": "OC=c1cccnc1=Cc1ccccc1", "delta_h_a_to_b_kj_per_mol": 110, "delta_g_a_to_b_kj_per_mol": 111}
{"tautomer_a": "O=Cc1cccnc1Cc1ccccc1", "tautomer_b": "O=CC1=CC=CNC1=Cc1ccccc1", "delta_h_a_to_b_kj_per_mol": 64, "delta_g_a_to_b_kj_per_mol": 64}
{"tautomer_a": "O=Cc1cccnc1Cc1ccccc1", "tautomer_b": "O=CC1C=CC=NC1=Cc1ccccc1", "delta_h_a_to_b_kj_per_mol": 123, "delta_g_a_to_b_kj_per_mol": 121}
{"tautomer_a": "O=Cc1cccnc1O", "tautomer_b": "O=Cc1ccc[nH]c1=O", "delta_h_a_to_b_kj_per_mol": 8, "delta_g_a_to_b_kj_per_mol": 4}
{"tautomer_a": "O=Cc1cccnc1O", "tautomer_b": "O=CC1C=CC=NC1=O", "delta_h_a_to_b_kj_per_mol": 125, "delta_g_a_to_b_kj_per_mol": 119}
{"tautomer_a": "O=Cc1cccnc1S", "tautomer_b": "OC=C1C=CC=NC1=S", "delta_h_a_to_b_kj_per_mol": 47, "delta_g_a_to_b_kj_per_mol": 50}
{"tautomer_a": "O=Cc1cccnc1S", "tautomer_b": "O=CC1C=CC=NC1=S", "delta_h_a_to_b_kj_per_mol": 133, "delta_g_a_to_b_kj_per_mol": 129}
{"tautomer_a": "O=Cc1cccnc1S", "tautomer_b": "O=Cc1ccc[nH]c1=S", "delta_h_a_to_b_kj_per_mol": 6, "delta_g_a_to_b_kj_per_mol": 4}
{"tautomer_a": "O=[N+]([O-])c1cccnc1Cc1ccccc1", "tautomer_b": "O=[N+]([O-])C1=CC=CNC1=Cc1ccccc1", "delta_h_a_to_b_kj_per_mol": 74, "delta_g_a_to_b_kj_per_mol": 72}
{"tautomer_a": "O=[N+]([O-])c1ncccc1O", "tautomer_b": "O=C1CC=CN=C1[N+](=O)[O-]", "delta_h_a_to_b_kj_per_mol": 126, "delta_g_a_to_b_kj_per_mol": 119}
{"tautomer_a": "OCc1cccnc1O", "tautomer_b": "O=c1[nH]cccc1CO", "delta_h_a_to_b_kj_per_mol": -11, "delta_g_a_to_b_kj_per_mol": -9}
{"tautomer_a": "OCc1ncccc1S", "tautomer_b": "OCC1=NC=CCC1=S", "delta_h_a_to_b_kj_per_mol": 114, "delta_g_a_to_b_kj_per_mol": 114}
{"tautomer_a": "Oc1cccnc1C(F)(F)F", "tautomer_b": "O=C1CC=CN=C1C(F)(F)F", "delta_h_a_to_b_kj_per_mol": 101, "delta_g_a_to_b_kj_per_mol": 97}